**Bond strengths, calculated (gas phase, 298.15 K, ±2 kJ/mol)**

C#CCC(O)C(O)Oc1ccccc1

bond,radicals formed,bond dissociation enthalpy (kJ/mol)
C-C,[C]#C + [CH2]C(O)C(O)Oc1ccccc1,528.3
C-C,C#C[CH2] + O[CH]C(O)Oc1ccccc1,326.3
C-O,C#CC[CH]C(O)Oc1ccccc1 + hydroxyl radical ([OH]),416.2
C-C,C#CC[CH]O + O[CH]Oc1ccccc1,371.1
C-O,C#CCC(O)[CH]Oc1ccccc1 + hydroxyl radical ([OH]),425.2
C-O,C#CCC(O)[CH]O + phenoxy radical ([O]c1ccccc1),297.1
C-O,C#CCC(O)C([O])O + phenyl radical ([c]1ccccc1),429.9
C-H,[C]#CCC(O)C(O)Oc1ccccc1 + hydrogen atom ([H]),558.5
C-H,C#C[CH]C(O)C(O)Oc1ccccc1 + hydrogen atom ([H]),380.8
C-H,C#CC[C](O)C(O)Oc1ccccc1 + hydrogen atom ([H]),407.9
O-H,C#CCC([O])C(O)Oc1ccccc1 + hydrogen atom ([H]),451.3
C-H,C#CCC(O)[C](O)Oc1ccccc1 + hydrogen atom ([H]),406.9
O-H,C#CCC(O)C([O])Oc1ccccc1 + hydrogen atom ([H]),450.8
C-H,C#CCC(O)C(O)Oc1[c]cccc1 + hydrogen atom ([H]),478.7
C-H,C#CCC(O)C(O)Oc1c[c]ccc1 + hydrogen atom ([H]),471.2
C-H,C#CCC(O)C(O)Oc1cc[c]cc1 + hydrogen atom ([H]),475.3

Brc1cccnc1Cc1ccccc1

bond,radicals formed,bond dissociation enthalpy (kJ/mol)
C-Br,bromine atom ([Br]) + [c]1cccnc1Cc1ccccc1,342.9
C-C,Brc1[c]nccc1 + benzyl radical ([CH2]c1ccccc1),372.2
C-C,[CH2]c1ncccc1Br + phenyl radical ([c]1ccccc1),385.7
C-H,Brc1[c]ccnc1Cc1ccccc1 + hydrogen atom ([H]),473.8
C-H,Brc1c[c]cnc1Cc1ccccc1 + hydrogen atom ([H]),474.4
C-H,Brc1cc[c]nc1Cc1ccccc1 + hydrogen atom ([H]),451.1
C-H,Brc1cccnc1[CH]c1ccccc1 + hydrogen atom ([H]),346.5
C-H,Brc1cccnc1Cc1[c]cccc1 + hydrogen atom ([H]),472.0
C-H,Brc1cccnc1Cc1c[c]ccc1 + hydrogen atom ([H]),470.5
C-H,Brc1cccnc1Cc1cc[c]cc1 + hydrogen atom ([H]),472.1